Computed deprotonation enthalpies (gas phase, 298.15 K, ±3 kJ/mol):

CC(=O)Nc1ccc2ccc(C(N)=O)nc2c1:

ion formed: atom; deprotonation enthalpy (kJ/mol)
- CC(=O)[N-]c1ccc2ccc(C(N)=O)nc2c1: N; 1417
- [CH2-]C(=O)Nc1ccc2ccc(C(N)=O)nc2c1: C; 1496
- CC(=O)Nc1ccc2ccc(C([NH-])=O)nc2c1: N; 1499

CC(=O)Nc1ccc2ccc(C)cc2n1:

- CC(=O)[N-]c1ccc2ccc(C)cc2n1: N; 1458
- [CH2-]C(=O)Nc1ccc2ccc(C)cc2n1: C; 1513

CC(=O)Nc1ccc2ccc(C)nc2c1:

- CC(=O)[N-]c1ccc2ccc(C)nc2c1: N; 1443
- [CH2-]C(=O)Nc1ccc2ccc(C)nc2c1: C; 1518

CC(=O)Nc1ccc2ccc(C=O)nc2c1:

- CC(=O)[N-]c1ccc2ccc(C=O)nc2c1: N; 1416
- [CH2-]C(=O)Nc1ccc2ccc(C=O)nc2c1: C; 1494